Relaxed molecules: calculated positions (Å); atoms in the order of the SMILES, hydrogens last

**CC(=O)Cc1cc(C)n[nH]1**

atom x y z
C1 -0.152 1.950 -3.122
C2 -0.418 1.611 -1.681
O3 -0.695 2.461 -0.864
C4 -0.359 0.136 -1.334
C5 -0.155 -0.205 0.104
C6 0.394 -1.335 0.673
C7 0.281 -1.137 2.066
C8 0.709 -2.042 3.171
N9 -0.291 0.033 2.336
N10 -0.558 0.572 1.131
H11 -0.450 2.973 -3.325
H12 0.915 1.838 -3.319
H13 -0.677 1.260 -3.782
H14 -1.309 -0.279 -1.694
H15 0.414 -0.344 -1.935
H16 0.811 -2.182 0.157
H17 1.761 -2.304 3.078
H18 0.555 -1.548 4.126
H19 0.134 -2.968 3.164
H20 -0.909 1.510 1.049

Bonds of each atom but hydrogen, with their lengths:
C1: C2 1.504, H11 1.085, H12 1.091, H13 1.090
C2: C1 1.504, O3 1.211, C4 1.516
O3: C2 1.211
C4: C2 1.516, C5 1.492, H14 1.097, H15 1.090
C5: C4 1.492, C6 1.379, N10 1.349
C6: C5 1.379, C7 1.412, H16 1.076
C7: C6 1.412, C8 1.491, N9 1.330
C8: C7 1.491, H17 1.088, H18 1.086, H19 1.090
N9: C7 1.330, N10 1.347
N10: C5 1.349, N9 1.347, H20 1.005

Double bond: C2=O3
Aromatic bonds: C5:C6, C5:N10, C6:C7, C7:N9, N9:N10

Angles: C1–C2–O3 122°, C1–C2–C4 116°, O3–C2–C4 122°, C2–C4–C5 117°, C4–C5–C6 130°, C4–C5–N10 124°, C6–C5–N10 106°, C5–C6–C7 105°, C6–C7–C8 129°, C6–C7–N9 111°, C8–C7–N9 120°, C7–N9–N10 105°, C5–N10–N9 113°

**OCc1ccc(Oc2ccccc2)s1**

atom x y z
O1 2.561 1.029 -3.460
C2 2.419 -0.381 -3.370
C3 1.687 -0.823 -2.146
C4 2.183 -1.546 -1.099
C5 1.229 -1.783 -0.068
C6 0.024 -1.226 -0.369
O7 -1.116 -1.310 0.366
C8 -1.477 -0.214 1.128
C9 -0.656 0.888 1.317
C10 -1.111 1.934 2.119
C11 -2.358 1.874 2.723
C12 -3.165 0.757 2.524
C13 -2.730 -0.289 1.725
S14 0.028 -0.414 -1.897
H15 2.924 1.338 -2.627
H16 3.393 -0.879 -3.377
H17 1.888 -0.673 -4.274
H18 3.203 -1.903 -1.071
H19 1.410 -2.332 0.841
H20 0.317 0.934 0.852
H21 -0.476 2.795 2.267
H22 -2.702 2.689 3.344
H23 -4.138 0.699 2.992
H24 -3.339 -1.166 1.556

Bonds of each atom but hydrogen, with their lengths:
O1: C2 1.420, H15 0.960
C2: O1 1.420, C3 1.493, H16 1.094, H17 1.088
C3: C2 1.493, C4 1.366, S14 1.727
C4: C3 1.366, C5 1.425, H18 1.081
C5: C4 1.425, C6 1.361, H19 1.077
C6: C5 1.361, O7 1.359, S14 1.730
O7: C6 1.359, C8 1.383
C8: O7 1.383, C9 1.387, C13 1.390
C9: C8 1.387, C10 1.394, H20 1.079
C10: C9 1.394, C11 1.387, H21 1.080
C11: C10 1.387, C12 1.392, H22 1.081
C12: C11 1.392, C13 1.386, H23 1.081
C13: C8 1.390, C12 1.386, H24 1.081
S14: C3 1.727, C6 1.730

Aromatic bonds: C3:C4, C3:S14, C4:C5, C5:C6, C6:S14, C8:C9, C8:C13, C9:C10, C10:C11, C11:C12, C12:C13

Angles: O1–C2–C3 113°, C2–C3–C4 127°, C2–C3–S14 121°, C4–C3–S14 111°, C3–C4–C5 114°, C4–C5–C6 111°, C5–C6–O7 127°, C5–C6–S14 113°, O7–C6–S14 121°, C6–O7–C8 118°, O7–C8–C9 123°, O7–C8–C13 115°, C9–C8–C13 121°, C8–C9–C10 119°, C9–C10–C11 121°, C10–C11–C12 120°, C11–C12–C13 120°, C8–C13–C12 119°, C3–S14–C6 91°

**CC(=O)CC(=S)S**

atom x y z
C1 0.793 1.042 1.259
C2 -0.145 -0.067 0.883
O3 -1.175 -0.294 1.477
C4 0.247 -0.901 -0.333
C5 -0.293 -0.269 -1.597
S6 0.667 0.333 -2.766
S7 -2.022 -0.198 -1.760
H8 1.017 1.647 0.380
H9 1.736 0.614 1.600
H10 0.358 1.652 2.044
H11 -0.186 -1.894 -0.211
H12 1.327 -0.968 -0.427
H13 -2.325 -0.695 -0.549

Bonds of each atom but hydrogen, with their lengths:
C1: C2 1.500, H8 1.090, H9 1.090, H10 1.085
C2: C1 1.500, O3 1.210, C4 1.526
O3: C2 1.210
C4: C2 1.526, C5 1.513, H11 1.090, H12 1.086
C5: C4 1.513, S6 1.628, S7 1.738
S6: C5 1.628
S7: C5 1.738, H13 1.344

Double bonds: C2=O3, C5=S6

Angles: C1–C2–O3 123°, C1–C2–C4 116°, O3–C2–C4 120°, C2–C4–C5 110°, C4–C5–S6 123°, C4–C5–S7 117°, S6–C5–S7 120°